Computed isomers (isolated molecules, 298.15 K)

**C12H12ClN5O3S (±0.3 kcal/mol)**

isomer: relative enthalpy (kcal/mol)
NS(=O)(=O)c1cccc(N[C@@H](/C=N/O)c2cncnc2Cl)c1: 0.0
NS(=O)(=O)c1cccc(N[C@@H](/C=N\O)c2cncnc2Cl)c1: 1.4

**C19H27NO2S (±0.3 kcal/mol)**

CC(C)c1ccc(OC(=O)[C@@]23CCCC[C@@H]2S[C@@H](C)CC3)nc1: 0.0
CC(C)c1ccc(OC(=O)[C@@]23CCCC[C@H]2S[C@@H](C)CC3)nc1: 0.9
CC(C)c1ccc(OC(=O)[C@@]23CCCC[C@H]2S[C@H](C)CC3)nc1: 3.1
CC(C)c1ccc(OC(=O)[C@@]23CCCC[C@@H]2S[C@H](C)CC3)nc1: 4.8

**C6H7BrO2S (±0.5 kcal/mol)**

OC(O)(Br)Cc1cccs1: 0.0
OC(O)(CBr)c1cccs1: 2.2
C=C[C@@H](S/C=C\Br)C(=O)O: 22.8
COc1cc(SC)oc1Br: 41.5

**C6H7NOS (±0.19 kcal/mol)**

N#CC/C=C/C(=O)CS: 0.0
N#CC/C=C\C(=O)CS: 1.2

**C8H16BrNO (±0.2 kcal/mol)**

CO/C(CC(C)(C)C)=N/CBr: 0.0
CO/C(CC(C)(C)C)=N\CBr: 5.2

**C15H25N2O4PS (±1 kcal/mol)**

C=CC[P@@](C)OCc1c(S(N)(=O)=O)cc(C(C)C)nc1COC: 0.0
CC(=O)c1ccc(S(=O)(=O)[C@@H]2CN(C)C[C@@H](CN)[C@H]2P(C)C)o1: 12.9

**C5H6BrN3O (±0.5 kcal/mol)**

CC(=O)Nc1nc[nH]c1Br: 0.0
COc1nc(N)cnc1Br: 11.7

**C8H12N2O2 (±0.2 kcal/mol)**

CC(=O)N[C@@H]1CCC[C@@H](C#N)O1: 0.0
CC(=O)N[C@@H]1CCC[C@H](C#N)O1: 0.2